# Computed bond dissociation enthalpy by substituent (isolated molecules, 298.15 K, ±0.6 kcal/mol)

substituent      molecule                          product                                    bond dissociation enthalpy (kcal/mol)
vinyl            C=CCNc1cccc(S(C)(=O)=O)c1         C=C[CH]Nc1cccc(S(C)(=O)=O)c1 + [H]         78.2
carboxy          CS(=O)(=O)c1cccc(NCC(=O)O)c1      CS(=O)(=O)c1cccc(N[CH]C(=O)O)c1 + [H]      80.0
methoxycarbonyl  COC(=O)CNc1cccc(S(C)(=O)=O)c1     COC(=O)[CH]Nc1cccc(S(C)(=O)=O)c1 + [H]     80.5
ethynyl          C#CCNc1cccc(S(C)(=O)=O)c1         C#C[CH]Nc1cccc(S(C)(=O)=O)c1 + [H]         80.9
carbamoyl        CS(=O)(=O)c1cccc(NCC(N)=O)c1      CS(=O)(=O)c1cccc(N[CH]C(N)=O)c1 + [H]      81.0
phenyl           CS(=O)(=O)c1cccc(NCc2ccccc2)c1    CS(=O)(=O)c1cccc(N[CH]c2ccccc2)c1 + [H]    81.4
cyano            CS(=O)(=O)c1cccc(NCC#N)c1         CS(=O)(=O)c1cccc(N[CH]C#N)c1 + [H]         83.2
methylsulfonyl   CS(=O)(=O)CNc1cccc(S(C)(=O)=O)c1  CS(=O)(=O)[CH]Nc1cccc(S(C)(=O)=O)c1 + [H]  87.7
methylthio       CSCNc1cccc(S(C)(=O)=O)c1          CS[CH]Nc1cccc(S(C)(=O)=O)c1 + [H]          88.9
aminomethyl      CS(=O)(=O)c1cccc(NCCN)c1          CS(=O)(=O)c1cccc(N[CH]CN)c1 + [H]          90.5
amino            CS(=O)(=O)c1cccc(NCN)c1           CS(=O)(=O)c1cccc(N[CH]N)c1 + [H]           90.7
hydroxymethyl    CS(=O)(=O)c1cccc(NCCO)c1          CS(=O)(=O)c1cccc(N[CH]CO)c1 + [H]          90.8
dimethylamino    CN(C)CNc1cccc(S(C)(=O)=O)c1       CN(C)[CH]Nc1cccc(S(C)(=O)=O)c1 + [H]       91.1
ethyl            CCCNc1cccc(S(C)(=O)=O)c1          CC[CH]Nc1cccc(S(C)(=O)=O)c1 + [H]          91.4
trifluoromethyl  CS(=O)(=O)c1cccc(NCC(F)(F)F)c1    CS(=O)(=O)c1cccc(N[CH]C(F)(F)F)c1 + [H]    91.5
tert-butyl       CC(C)(C)CNc1cccc(S(C)(=O)=O)c1    CC(C)(C)[CH]Nc1cccc(S(C)(=O)=O)c1 + [H]    91.8
isopropyl        CC(C)CNc1cccc(S(C)(=O)=O)c1       CC(C)[CH]Nc1cccc(S(C)(=O)=O)c1 + [H]       92.1
bromo            CS(=O)(=O)c1cccc(NCBr)c1          CS(=O)(=O)c1cccc(N[CH]Br)c1 + [H]          96.8
acetoxy          CC(=O)OCNc1cccc(S(C)(=O)=O)c1     CC(=O)O[CH]Nc1cccc(S(C)(=O)=O)c1 + [H]     97.9
fluoro           CS(=O)(=O)c1cccc(NCF)c1           CS(=O)(=O)c1cccc(N[CH]F)c1 + [H]           98.8

substituent      molecule                              product                                       bond dissociation enthalpy (kcal/mol)
tert-butyl       CC(C)(C)Cc1cccc(O[N+](=O)[O-])c1      CC(C)(C)Cc1[c]ccc(O[N+](=O)[O-])c1 + [H]      113.1
H                Cc1cccc(O[N+](=O)[O-])c1              Cc1[c]ccc(O[N+](=O)[O-])c1 + [H]              113.2
methyl           CCc1cccc(O[N+](=O)[O-])c1             CCc1[c]ccc(O[N+](=O)[O-])c1 + [H]             113.2
fluoro           O=[N+]([O-])Oc1cccc(CF)c1             O=[N+]([O-])Oc1cc[c]c(CF)c1 + [H]             113.3
mercapto         O=[N+]([O-])Oc1cccc(CS)c1             O=[N+]([O-])Oc1cc[c]c(CS)c1 + [H]             113.5
methoxycarbonyl  COC(=O)Cc1cccc(O[N+](=O)[O-])c1       COC(=O)Cc1[c]ccc(O[N+](=O)[O-])c1 + [H]       113.6
chloro           O=[N+]([O-])Oc1cccc(CCl)c1            O=[N+]([O-])Oc1cc[c]c(CCl)c1 + [H]            113.8
nitro            O=[N+]([O-])Cc1cccc(O[N+](=O)[O-])c1  O=[N+]([O-])Cc1[c]ccc(O[N+](=O)[O-])c1 + [H]  114.1